# Conformers (calculated, gas phase, atoms numbered as in the SMILES, hydrogens last, ±0.4 kJ/mol)

## NC(=O)Nc1ccc(Cl)c(S(N)(=O)=O)c1

conformer,shape,relative energy (kJ/mol)
1,H16-N1-C2-O3 -13°; N1-C2-N4-C5 178°; C2-N4-C5-C6 12°; C8-C10-S11-N12 -61°; C10-S11-N12-H21 107°,0.00
2,H16-N1-C2-O3 150°; N1-C2-N4-C5 -179°; C2-N4-C5-C6 -3°; C8-C10-S11-N12 -61°; C10-S11-N12-H21 107°,0.28
3,H16-N1-C2-O3 -13°; N1-C2-N4-C5 -1°; C2-N4-C5-C6 -143°; C8-C10-S11-N12 -61°; C10-S11-N12-H21 108°,6.45
4,H16-N1-C2-O3 13°; N1-C2-N4-C5 -177°; C2-N4-C5-C6 163°; C8-C10-S11-N12 -62°; C10-S11-N12-H21 -121°,6.59
5,H16-N1-C2-O3 -153°; N1-C2-N4-C5 0°; C2-N4-C5-C6 44°; C8-C10-S11-N12 62°; C10-S11-N12-H21 -107°,6.83

## NCc1ncccc1Cl

conformer,shape,relative energy (kJ/mol)
1,H10-N1-C2-C3 57°; N1-C2-C3-N4 0°,0.00
2,H10-N1-C2-C3 -37°; N1-C2-C3-N4 19°,3.36
3,H10-N1-C2-C3 -73°; N1-C2-C3-N4 -105°,7.71

## Cc1ccc(C[C@](O)(C#N)S(C)(=O)=O)cc1

conformer,shape,relative energy (kJ/mol)
1,C4-C5-C6-C7 -77°; C5-C6-C7-O8 -179°; C6-C7-O8-H24 164°; C6-C7-S11-C12 86°; hydrogen bond O8-H···O14 2.15 Å,0.00
2,C4-C5-C6-C7 102°; C5-C6-C7-O8 -179°; C6-C7-O8-H24 164°; C6-C7-S11-C12 86°; hydrogen bond O8-H···O14 2.15 Å,0.18
3,C4-C5-C6-C7 -97°; C5-C6-C7-O8 -53°; C6-C7-O8-H24 63°; C6-C7-S11-C12 162°,4.70
4,C4-C5-C6-C7 86°; C5-C6-C7-O8 55°; C6-C7-O8-H24 -39°; C6-C7-S11-C12 -176°,5.41